Reaction enthalpies from bond strengths, calculated (gas phase, 298.15 K, bond dissociation enthalpies in kcal/mol, machine-learned potential, ±0.5 kcal/mol)

CC(=O)OCC(N)CN(C)C + N -> NN + CC(=O)OCCCN(C)C; broken N-C in CC(=O)OCC(N)CN(C)C 87.5, N-H in N 107.2; formed N-N in NN 65.4, C-H in CC(=O)OCCCN(C)C 100.0; ΔH 194.7 - 165.4 = 29.3 kcal/mol